Computed heats of reaction (gas phase, 298.15 K, machine-learned potential, ±2 kJ/mol):

reaction,type,ΔH (kJ/mol),Gibbs energy of reaction (kJ/mol),log10 K
C=CC=C(C=O)C1CO1 + [H][H] ⇌ C=CC=C(CO)C1CO1,hydrogenation of the C=O bond,-62.4,-25.4,4.4
C=CC=C(C=O)C1CO1 + O ⇌ C=CC=C(C=O)C(O)CO,opening of the epoxide with water,-93.7,-47.2,8.3
C=CC=C(C=O)C1CO1 + C=C ⇌ O=CC1(C2CO2)C=CCCC1,Diels-Alder reaction with ethylene,-153.5,-94.3,16.5
C=CC=C(C=O)C1CO1 + Cl ⇌ O=CC(=CCCCl)C1CO1,addition of hydrogen chloride to the C=C bond,-45.5,-1.8,0.3
[N-]=[N+]=CC(=O)CCN + C ⇌ CCC(=O)C=[N+]=[N-] + CN,exchange of groups with methane,20.4,9.3,-1.6
[N-]=[N+]=CC(=O)CCN + C ⇌ CC(=O)C=[N+]=[N-] + CCN,exchange of groups with methane,17.2,6.2,-1.1
[N-]=[N+]=CC(=O)CCN + O ⇌ [N-]=[N+]=CC(O)(O)CCN,hydration of the carbonyl group,1.3,50.6,-8.9
[N-]=[N+]=CC(=O)CCN + ClCl ⇌ [N-]=[N+]=CC(=O)C(Cl)CN + Cl,chlorination of a saturated carbon,-120.5,-118.5,20.8